Computed conformers (isolated molecules, atoms numbered as in the SMILES, hydrogens last, ±0.4 kJ/mol)

**O=C(Oc1nnc2c(n1)C[C@@H]1CC[C@@H]21)c1ccccc1**

conformer,shape,energy above the lowest (kJ/mol)
1,O1-C2-O3-C4 -3°; C2-O3-C4-N5 105°; O1-C2-C15-C16 -179°,0.0
2,O1-C2-O3-C4 6°; C2-O3-C4-N5 -110°; O1-C2-C15-C16 -180°,0.0

**N#CCC(=O)C(=O)COC(F)(F)F**

conformer,shape,energy above the lowest (kJ/mol)
1,C2-C3-C4-O5 2°; C3-C4-C6-O7 3°; C4-C6-C8-O9 -178°; C6-C8-O9-C10 -97°; C8-O9-C10-F11 -67°,0.0
2,C2-C3-C4-O5 0°; C3-C4-C6-O7 0°; C4-C6-C8-O9 180°; C6-C8-O9-C10 178°; C8-O9-C10-F11 -60°,0.3
3,C2-C3-C4-O5 112°; C3-C4-C6-O7 -12°; C4-C6-C8-O9 178°; C6-C8-O9-C10 180°; C8-O9-C10-F11 60°,3.2
4,C2-C3-C4-O5 113°; C3-C4-C6-O7 -13°; C4-C6-C8-O9 177°; C6-C8-O9-C10 95°; C8-O9-C10-F11 -173°,3.4

**NC[C@@H]1CC[C@@H]1c1cccs1**

conformer,shape,energy above the lowest (kJ/mol)
1,H12-N1-C2-C3 -61°; N1-C2-C3-C4 176°; C5-C6-C7-C8 155°,0.0
2,H12-N1-C2-C3 -72°; N1-C2-C3-C4 174°; C5-C6-C7-C8 151°,0.9
3,H12-N1-C2-C3 62°; N1-C2-C3-C4 -69°; C5-C6-C7-C8 -14°,4.4
4,H12-N1-C2-C3 58°; N1-C2-C3-C4 -65°; C5-C6-C7-C8 -15°,4.8
5,H12-N1-C2-C3 -171°; N1-C2-C3-C4 38°; C5-C6-C7-C8 -11°,4.9

**NC[C@@H]1CC[C@H]1c1cccs1**

conformer,shape,energy above the lowest (kJ/mol)
1,H12-N1-C2-C3 62°; N1-C2-C3-C4 172°; C5-C6-C7-C8 -124°,0.0
2,H12-N1-C2-C3 -66°; N1-C2-C3-C4 -68°; C5-C6-C7-C8 -126°,2.8
3,H12-N1-C2-C3 -57°; N1-C2-C3-C4 177°; C5-C6-C7-C8 57°,3.3
4,H12-N1-C2-C3 -179°; N1-C2-C3-C4 -70°; C5-C6-C7-C8 107°,4.2
5,H12-N1-C2-C3 -163°; N1-C2-C3-C4 56°; C5-C6-C7-C8 45°,4.6

**CC(C)OCCc1ccc(N(C)C)c(OC(F)(F)F)c1Cl**

conformer,shape,energy above the lowest (kJ/mol)
1,C1-C2-O4-C5 -77°; C2-O4-C5-C6 172°; O4-C5-C6-C7 -64°; C5-C6-C7-C8 98°; C9-C10-N11-C12 15°,0.0
2,C1-C2-O4-C5 -160°; C2-O4-C5-C6 -178°; O4-C5-C6-C7 -179°; C5-C6-C7-C8 96°; C9-C10-N11-C12 -14°,1.8
3,C1-C2-O4-C5 -74°; C2-O4-C5-C6 -172°; O4-C5-C6-C7 -71°; C5-C6-C7-C8 9°; C9-C10-N11-C12 14°,5.1
4,C1-C2-O4-C5 -69°; C2-O4-C5-C6 -170°; O4-C5-C6-C7 67°; C5-C6-C7-C8 2°; C9-C10-N11-C12 15°,5.2
5,C1-C2-O4-C5 -71°; C2-O4-C5-C6 -167°; O4-C5-C6-C7 62°; C5-C6-C7-C8 82°; C9-C10-N11-C12 15°,5.6

**C[C@@H](C[N+](=O)[O-])OC(=O)CCN**

conformer,shape,energy above the lowest (kJ/mol)
1,C1-C2-C3-N4 60°; C2-C3-N4-O5 -89°; C1-C2-O7-C8 161°; C2-O7-C8-O9 -4°; O7-C8-C10-C11 173°,0.0
2,C1-C2-C3-N4 67°; C2-C3-N4-O5 -87°; C1-C2-O7-C8 164°; C2-O7-C8-O9 -5°; O7-C8-C10-C11 173°,0.7
3,C1-C2-C3-N4 -59°; C2-C3-N4-O5 121°; C1-C2-O7-C8 159°; C2-O7-C8-O9 3°; O7-C8-C10-C11 174°,0.9
4,C1-C2-C3-N4 -63°; C2-C3-N4-O5 113°; C1-C2-O7-C8 82°; C2-O7-C8-O9 0°; O7-C8-C10-C11 -175°,2.0
5,C1-C2-C3-N4 63°; C2-C3-N4-O5 -87°; C1-C2-O7-C8 162°; C2-O7-C8-O9 -2°; O7-C8-C10-C11 -71°,4.7